## Electron affinities of radicals, calculated (isolated molecules, 298.15 K, ±0.5 kcal/mol)

radical,anion,electron affinity (kcal/mol)
[NH]Nc1nnc(O)o1,[NH-]Nc1nnc(O)o1,22.3
[NH]Nc1nnc[nH]1,[NH-]Nc1nnc[nH]1,25.9
[NH]Nc1nnon1,[NH-]Nc1nnon1,29.0
N[N]c1nnc[nH]1,N[N-]c1nnc[nH]1,30.2
[NH]Nc1nnn(C=O)n1,[NH-]Nc1nnn(C=O)n1,33.7
N[N]c1nnc(O)o1,N[N-]c1nnc(O)o1,38.4
[NH]Nc1nnns1,[NH-]Nc1nnns1,38.6
N[N]c1nnccc1S,N[N-]c1nnccc1S,43.1
N[N]c1nnon1,N[N-]c1nnon1,44.7
N[N]c1nnn(C=O)n1,N[N-]c1nnn(C=O)n1,49.0
N[N]c1nnns1,N[N-]c1nnns1,53.8
NNc1nnc([O])o1,NNc1nnc([O-])o1,61.6
NNc1nnccc1[S],NNc1nnccc1[S-],71.3